Conformers of CN(c1cccnn1)[C@H]1SCCC[C@@H]2CC[C@]21NN, calculated (isolated molecules, atoms numbered as in the SMILES, hydrogens last, machine-learned potential, ±0.4 kJ/mol)

conformer,shape,relative energy (kJ/mol)
1,C1-N2-C3-C4 14°; C1-N2-C9-S10 -54°; C16-C17-N18-N19 69°; C17-N18-N19-H39 -96°; hydrogen bond N19-H···N8 2.22 Å,0.0
2,C1-N2-C3-C4 18°; C1-N2-C9-S10 -46°; C16-C17-N18-N19 -41°; C17-N18-N19-H39 86°,4.7
3,C1-N2-C3-C4 0°; C1-N2-C9-S10 -33°; C16-C17-N18-N19 71°; C17-N18-N19-H39 -82°,20.8
4,C1-N2-C3-C4 4°; C1-N2-C9-S10 102°; C16-C17-N18-N19 -169°; C17-N18-N19-H39 92°,30.0